# Computed conformers (gas phase, atoms numbered as in the SMILES, hydrogens last, ±0.004 eV)

## C=C[C@H](S/C=C/F)S(C)(=O)=O

conformer	shape	ΔE (eV)
1	C1-C2-C3-S4 -122°; C2-C3-S4-C5 -50°; C3-S4-C5-C6 120°; C2-C3-S8-C9 -178°	0.000
2	C1-C2-C3-S4 -117°; C2-C3-S4-C5 -49°; C3-S4-C5-C6 118°; C2-C3-S8-C9 -177°	0.000
3	C1-C2-C3-S4 -116°; C2-C3-S4-C5 -49°; C3-S4-C5-C6 115°; C2-C3-S8-C9 -56°	0.021
4	C1-C2-C3-S4 -111°; C2-C3-S4-C5 82°; C3-S4-C5-C6 -106°; C2-C3-S8-C9 -174°	0.070

## C=C[C@H](S/C=C/F)c1ccc(C#N)cc1

conformer	shape	ΔE (eV)
1	C1-C2-C3-S4 -111°; C2-C3-S4-C5 61°; C3-S4-C5-C6 119°; C2-C3-C8-C9 -120°	0.000
2	C1-C2-C3-S4 -107°; C2-C3-S4-C5 68°; C3-S4-C5-C6 -107°; C2-C3-C8-C9 -119°	0.017
3	C1-C2-C3-S4 -121°; C2-C3-S4-C5 -73°; C3-S4-C5-C6 117°; C2-C3-C8-C9 -165°	0.036
4	C1-C2-C3-S4 -7°; C2-C3-S4-C5 -76°; C3-S4-C5-C6 121°; C2-C3-C8-C9 32°	0.045

## C=C[C@H](S/C=C/F)c1ccc(C)cc1

conformer	shape	ΔE (eV)
1	C1-C2-C3-S4 -109°; C2-C3-S4-C5 62°; C3-S4-C5-C6 120°; C2-C3-C8-C9 60°	0.000
2	C1-C2-C3-S4 -108°; C2-C3-S4-C5 -172°; C3-S4-C5-C6 -120°; C2-C3-C8-C9 -120°	0.014
3	C1-C2-C3-S4 -109°; C2-C3-S4-C5 -173°; C3-S4-C5-C6 -120°; C2-C3-C8-C9 63°	0.016
4	C1-C2-C3-S4 -120°; C2-C3-S4-C5 -74°; C3-S4-C5-C6 122°; C2-C3-C8-C9 -172°	0.038
5	C1-C2-C3-S4 -118°; C2-C3-S4-C5 -67°; C3-S4-C5-C6 -93°; C2-C3-C8-C9 26°	0.064

## C=C[C@H](S/C=C\F)c1ccc(C)cc1

conformer	shape	ΔE (eV)
1	C1-C2-C3-S4 -114°; C2-C3-S4-C5 60°; C3-S4-C5-C6 159°; C2-C3-C8-C9 62°	0.000
2	C1-C2-C3-S4 -109°; C2-C3-S4-C5 -173°; C3-S4-C5-C6 -155°; C2-C3-C8-C9 -116°	0.019
3	C1-C2-C3-S4 -113°; C2-C3-S4-C5 58°; C3-S4-C5-C6 43°; C2-C3-C8-C9 -119°	0.019
4	C1-C2-C3-S4 2°; C2-C3-S4-C5 -76°; C3-S4-C5-C6 147°; C2-C3-C8-C9 28°	0.034
5	C1-C2-C3-S4 128°; C2-C3-S4-C5 179°; C3-S4-C5-C6 -40°; C2-C3-C8-C9 -112°	0.034